**Calculated bonds broken and formed (isolated molecules, 298.15 K, bond dissociation enthalpies in kJ/mol, from a machine-learned potential, ±2 kJ/mol)**

NCCC(O)CC(F)(F)F + chloromethane (CCl) → ethylamine (CCN) + OC(CCl)CC(F)(F)F
Broken: C-C in NCCC(O)CC(F)(F)F 359, C-Cl in chloromethane (CCl) 350
Formed: C-C in ethylamine (CCN) 345, C-Cl in OC(CCl)CC(F)(F)F 359
ΔH = 709 - 704 = 5 kJ/mol

NCCC(O)CC1CC1 + hydrogen sulfide (S) → NS + CCC(O)CC1CC1
Broken: N-C in NCCC(O)CC1CC1 366, S-H in hydrogen sulfide (S) 380
Formed: N-S in NS 279, C-H in CCC(O)CC1CC1 424
ΔH = 746 - 703 = 43 kJ/mol

NCCC(O)CN + chloromethane (CCl) → CC(O)CCN + NCCl
Broken: C-C in NCCC(O)CN 329, C-Cl in chloromethane (CCl) 350
Formed: C-C in CC(O)CCN 357, C-Cl in NCCl 343
ΔH = 679 - 700 = -21 kJ/mol